Calculated positions (Å), displacements from the relaxed shape (Å), forces (eV/Å, ±0.009) and work on the way back, half of force times distance (eV), a distorted molecule. Atoms in the order of the SMILES, hydrogens last

# C#CCC(=O)/C=C/[SiH3]

16
positions, displacements, forces, work
C 2.25 -1.55 1.83 0.00 0.00 0.00 0.00 0.01 -0.01 0.00
C 1.43 -1.90 1.03 0.00 0.00 0.00 -0.02 -0.10 0.02 0.00
C 0.43 -2.29 0.04 0.00 0.00 0.00 0.17 -0.25 0.82 0.00
C 0.03 -1.14 -0.88 0.00 0.00 0.00 0.45 2.03 17.15 0.00
O 0.00 -1.28 -1.94 0.00 0.01 0.14 -0.45 -2.31 -18.83 1.33
C -0.36 0.14 -0.22 0.00 0.00 0.00 -0.15 0.63 0.79 0.00
C -0.73 1.20 -0.94 0.00 0.00 0.00 0.03 -0.10 0.05 0.00
Si -1.23 2.82 -0.18 0.00 0.00 0.00 0.02 -0.04 0.00 0.00
H 2.99 -1.25 2.53 0.00 0.00 0.00 0.00 0.01 0.00 0.00
H -0.47 -2.64 0.55 0.00 0.00 0.00 0.00 -0.03 0.03 0.00
H 0.79 -3.11 -0.58 0.00 0.00 0.00 0.00 0.02 -0.02 0.00
H -0.32 0.17 0.86 0.00 0.00 0.00 -0.03 0.09 0.03 0.00
H -0.72 1.07 -2.02 0.00 0.00 0.00 -0.01 0.02 -0.02 0.00
H -1.14 2.69 1.29 0.00 0.00 0.00 0.00 0.01 -0.01 0.00
H -2.61 3.17 -0.57 0.00 0.00 0.00 -0.01 0.01 0.00 0.00
H -0.33 3.90 -0.64 0.00 0.00 0.00 0.00 0.01 0.00 0.00

Sum of the work: 1.33 eV. Energy above the relaxed shape: 1.17 eV